Calculated geometry and vibrations (isolated molecules, Å, at the energy minimum)

C(#Cc1ccoc1)/N=N/[C@@]12CNCS[C@H]1C[C@H]1CCCSC[C@@H]1C2, C18H23N3OS2:

Harmonic vibrations (cm^-1): 18, 20, 27, 51, 57, 76, 96, 116, 130, 161, 173, 183, 193, 215, 236, 247, 293, 299, 318, 338, 352, 364, 379, 394, 397, 427, 445, 474, 475, 498, 520, 546, 591, 610, 612, 622, 643, 646, 675, 691, 713, 748, 770, 788, 804, 815, 840, 850, 860, 873, 885, 886, 890, 928, 929, 955, 962, 971, 1012, 1021, 1035, 1060, 1068, 1075, 1084, 1104, 1111, 1112, 1124, 1126, 1144, 1152, 1173, 1185, 1193, 1209, 1221, 1234, 1238, 1259, 1259, 1261, 1286, 1302, 1314, 1316, 1322, 1328, 1336, 1346, 1358, 1363, 1372, 1377, 1387, 1392, 1393, 1408, 1412, 1467, 1468, 1477, 1485, 1486, 1496, 1497, 1498, 1506, 1520, 1550, 1618, 2259, 3001, 3008, 3012, 3018, 3022, 3032, 3037, 3045, 3046, 3050, 3057, 3059, 3064, 3086, 3093, 3104, 3111, 3116, 3126, 3271, 3289, 3298, 3541
Zero-point energy: 1025.0 kJ/mol
Entropy at 298.15 K (vibrations below 60 cm^-1 counted as 60): 646.0 J/(mol K)
Rotational constants (GHz): 0.279, 0.099, 0.084

47
C18H23N3OS2
C -0.178 -0.359 -1.800
H -2.079 0.288 -0.994
H 2.747 1.326 -1.057
H 1.133 -0.680 -6.022
H -3.099 -1.997 5.978
S 1.580 2.708 1.196
S -0.675 -0.147 -4.585
H 1.943 0.102 -0.077
H -1.904 -1.108 -2.866
C 2.202 -0.736 -2.704
C 1.779 0.872 -0.833
H 0.475 4.452 2.367
C 1.101 -0.334 -4.991
N -0.396 0.341 1.031
H 0.738 2.731 -1.032
H -1.265 1.483 -2.004
O -1.883 -3.563 6.572
C -0.299 -3.444 5.002
H -1.564 3.227 -0.418
N -1.303 0.346 1.899
H 3.155 -0.207 -2.774
H -0.335 -4.934 6.660
C -1.209 -0.644 2.821
C -1.103 0.719 -1.237
H -0.048 -1.134 -1.037
C -0.722 -4.102 6.103
H 1.561 0.655 -4.957
H 2.364 -1.562 -2.006
C -1.495 2.545 0.434
C -0.825 -1.031 -3.014
C 0.852 1.943 -0.279
C 1.197 0.244 -2.100
N -1.090 3.319 1.595
C -1.271 -1.444 3.728
C 0.218 3.901 1.465
H -0.460 -2.046 -3.142
C -1.271 -2.409 4.762
H -1.137 2.738 2.422
C -2.201 -2.540 5.751
H -2.492 2.147 0.616
H 0.583 -3.645 4.422
C 1.865 -1.298 -4.095
H 1.317 -2.236 -4.022
H 2.802 -1.545 -4.600
H 0.212 4.595 0.623
H 1.036 1.054 -2.821
C -0.554 1.407 0.020

C(#Cc1ccoc1)/N=N\[C@@]12CNCS[C@@H]1C[C@H]1CCCSC[C@@H]1C2, C18H23N3OS2:

Harmonic vibrations (cm^-1): 15, 25, 28, 50, 59, 89, 109, 120, 131, 149, 165, 194, 220, 234, 256, 263, 300, 304, 314, 326, 338, 357, 381, 397, 420, 425, 451, 457, 473, 488, 509, 538, 561, 606, 611, 626, 644, 696, 702, 727, 739, 750, 762, 763, 785, 820, 833, 852, 864, 873, 880, 884, 904, 915, 938, 945, 963, 978, 987, 1000, 1019, 1029, 1054, 1056, 1077, 1084, 1108, 1110, 1123, 1132, 1141, 1166, 1173, 1195, 1199, 1208, 1214, 1232, 1247, 1259, 1262, 1277, 1283, 1293, 1299, 1305, 1322, 1327, 1332, 1347, 1354, 1361, 1379, 1386, 1388, 1388, 1397, 1404, 1411, 1456, 1471, 1474, 1481, 1483, 1489, 1490, 1497, 1504, 1514, 1550, 1615, 2208, 2942, 2963, 2998, 3011, 3020, 3022, 3026, 3033, 3041, 3045, 3060, 3066, 3075, 3079, 3081, 3105, 3107, 3113, 3114, 3265, 3289, 3297, 3527
Zero-point energy: 1023.1 kJ/mol
Entropy at 298.15 K (vibrations below 60 cm^-1 counted as 60): 639.6 J/(mol K)
Rotational constants (GHz): 0.253, 0.137, 0.104

47
C18H23N3OS2
H -3.422 -1.042 -2.916
H -0.593 0.227 5.547
S -3.268 -0.909 -0.538
C -0.938 -1.528 4.332
H -4.199 0.413 -2.247
C 3.192 2.167 -2.454
H -0.453 -2.095 5.129
H 0.582 0.822 -0.492
N 1.693 -1.451 -1.831
H -0.459 -3.045 0.494
H 1.067 -1.037 1.101
S 1.005 0.436 3.820
C 4.460 2.474 -2.855
H -1.072 -1.072 -3.276
C -1.314 -2.383 0.652
H -0.359 1.437 2.157
H -0.118 0.378 -2.917
H 0.552 -2.277 2.979
H -1.104 0.798 -0.029
H -1.834 -0.755 1.954
N -2.128 0.583 -2.450
O 4.617 3.809 -2.954
C 0.160 -0.432 1.214
H 5.313 1.866 -3.092
H -1.817 -2.584 -1.426
N 0.554 -1.834 -1.477
C 0.494 0.755 2.117
H 1.325 1.308 1.675
H 1.499 3.582 -1.985
C 2.517 3.430 -2.294
H -0.966 -3.142 2.951
C -0.557 -0.866 -1.209
C -0.947 -1.363 1.736
C 2.662 0.875 -2.236
C 3.426 4.378 -2.609
C -0.937 -0.245 -2.562
C -0.217 0.171 -0.145
H 3.396 5.451 -2.639
H -2.250 1.112 -3.303
C -3.312 -0.215 -2.201
C -0.531 -2.140 2.996
H -2.139 -3.005 1.007
C -1.683 -1.780 -0.697
H -1.346 0.580 4.004
C -0.601 -0.049 4.493
H -2.016 -1.644 4.476
C 2.066 -0.158 -1.998

C(#Cc1ccsn1)OCc1ncns1, C8H5N3OS2:

Harmonic vibrations (cm^-1): 12, 18, 24, 66, 102, 148, 164, 288, 323, 358, 421, 430, 480, 487, 541, 574, 626, 666, 675, 677, 708, 763, 790, 831, 850, 890, 900, 901, 926, 974, 1002, 1085, 1126, 1202, 1216, 1279, 1298, 1311, 1372, 1384, 1421, 1440, 1494, 1530, 1542, 2342, 3075, 3172, 3235, 3237, 3255
Zero-point energy: 320.8 kJ/mol
Entropy at 298.15 K (vibrations below 60 cm^-1 counted as 60): 472.2 J/(mol K)
Rotational constants (GHz): 1.258, 0.265, 0.230

19
C8H5N3OS2
C 0.599 -0.770 2.333
C 0.735 0.523 4.067
S 0.775 0.807 1.689
C 0.485 -2.037 1.549
O -0.688 -2.044 0.702
C -1.341 0.790 -3.218
H 1.360 -2.202 0.921
S 0.700 2.145 -3.730
H -1.440 2.176 -4.928
H -2.320 0.342 -3.210
H 0.752 0.748 5.122
C -0.443 -0.456 -1.220
N 0.595 -0.765 3.645
N 0.835 1.132 -2.448
C -0.310 0.480 -2.287
H 0.352 -2.861 2.241
C -0.582 -1.229 -0.305
N 0.840 1.490 3.185
C -0.903 1.731 -4.107